Electron affinities of radicals, computed (gas phase, 298.15 K, ±2 kJ/mol)

radical: anion; electron affinity (kJ/mol)
[O]P(=O)(O)c1ccc(C(F)(F)F)cc1: O=P([O-])(O)c1ccc(C(F)(F)F)cc1; 452
[O]P(=O)(O)Oc1ccc(C(F)(F)F)cc1: O=P([O-])(O)Oc1ccc(C(F)(F)F)cc1; 475